Distorted molecules, calculated positions (Å), displacements from the relaxed shape (Å), forces (meV/Å, ±9) and work on the way back, half of force times distance (meV). Atoms in the order of the SMILES, hydrogens last

C=COC[SiH3]

C1: at (2.326, -0.320, -0.343); moved by (0.027, 0.024, 0.015); force (-2814, -491, 412); work (41)
C2: at (1.369, -1.118, 0.221); moved by (-0.017, -0.021, -0.036); force (1250, 405, 646); work (27)
O3: at (0.055, -0.835, 0.430); moved by (-0.012, -0.007, 0.009); force (471, 99, -751); work (7)
C4: at (-0.362, 0.390, -0.150); moved by (0.027, -0.015, -0.024); force (-1463, 549, 738); work (33)
Si5: at (-2.226, 0.568, 0.216); moved by (0.003, 0.019, -0.022); force (361, -777, 858); work (16)
H6: at (2.078, 0.637, -0.804); moved by (0.003, 0.031, 0.010); force (298, -405, 141); work (5)
H7: at (3.283, -0.733, -0.377); moved by (-0.030, -0.028, 0.024); force (1354, -252, -127); work (18)
H8: at (1.631, -2.045, 0.765); moved by (-0.002, 0.003, 0.058); force (-135, 557, -699); work (19)
H9: at (0.158, 1.236, 0.309); moved by (-0.008, -0.005, -0.005); force (193, -41, -96); work (0)
H10: at (-0.264, 0.456, -1.227); moved by (-0.060, 0.027, -0.022); force (512, -314, -311); work (16)
H11: at (-2.954, -0.582, -0.369); moved by (-0.003, -0.010, 0.018); force (43, 162, -51); work (1)
H12: at (-2.457, 0.543, 1.702); moved by (0.005, 0.001, 0.009); force (92, 67, -497); work (2)
H13: at (-2.703, 1.824, -0.323); moved by (0.001, 0.000, 0.011); force (-161, 443, -263); work (2)

Sum of the work: 187 meV. Energy above the relaxed shape: 189 meV

OB(O)[C@H]1C[C@@H]1/C=C/F

O1: at (-1.034, 1.144, -2.255); moved by (0.000, 0.000, 0.000); force (-90, 366, 205); work (0)
B2: at (-0.982, 1.570, -0.959); moved by (0.000, 0.000, 0.000); force (-177, 846, 678); work (0)
O3: at (-1.348, 2.880, -0.627); moved by (0.004, 0.018, 0.074); force (-148, -2234, -5911); work (239)
C4: at (-0.509, 0.568, 0.123); moved by (0.000, 0.000, 0.000); force (24, -56, -57); work (0)
C5: at (-0.871, -0.902, -0.033); moved by (0.000, 0.000, 0.000); force (13, -19, 12); work (0)
C6: at (0.536, -0.480, -0.259); moved by (0.000, 0.000, 0.000); force (-25, -22, 10); work (0)
C7: at (1.610, -0.808, 0.703); moved by (0.000, 0.000, 0.000); force (10, 32, -11); work (0)
C8: at (1.571, -1.863, 1.502); moved by (0.000, 0.000, 0.000); force (22, -17, 22); work (0)
F9: at (2.563, -2.118, 2.374); moved by (0.000, 0.000, 0.000); force (-21, 3, -13); work (0)
H10: at (-1.341, 1.836, -2.845); moved by (0.000, 0.000, 0.000); force (-4, 5, -38); work (0)
H11: at (-1.291, 3.093, 0.225); moved by (0.000, 0.000, 0.000); force (399, 1096, 5125); work (0)
H12: at (-0.437, 0.898, 1.153); moved by (0.000, 0.000, 0.000); force (-6, 6, -10); work (0)
H13: at (-1.107, -1.438, 0.874); moved by (0.000, 0.000, 0.000); force (3, 6, -9); work (0)
H14: at (-1.457, -1.172, -0.898); moved by (0.000, 0.000, 0.000); force (-4, -4, 1); work (0)
H15: at (0.847, -0.429, -1.294); moved by (0.000, 0.000, 0.000); force (8, 2, -9); work (0)
H16: at (2.473, -0.155, 0.752); moved by (0.000, 0.000, 0.000); force (-2, -6, 4); work (0)
H17: at (0.786, -2.602, 1.542); moved by (0.000, 0.000, 0.000); force (-2, -5, 2); work (0)

Sum of the work: 239 meV. Energy above the relaxed shape: 222 meV

C=C[C@H](OC)OC(=O)CC(N)=O

C1: at (2.692, 0.622, 1.714); moved by (0.085, 0.012, -0.045); force (-8060, -1013, 401); work (358)
C2: at (1.444, 0.220, 2.083); moved by (0.005, 0.151, -0.011); force (7846, -5545, 4277); work (423)
C3: at (0.283, 0.541, 1.574); moved by (0.133, 0.005, 0.059); force (-9318, 639, -3559); work (723)
O4: at (-0.708, 0.607, 2.472); moved by (0.080, -0.027, -0.041); force (-2386, 1557, 4182); work (202)
C5: at (-1.989, 1.326, 2.166); moved by (-0.003, 0.054, 0.073); force (5004, -3989, -7140); work (376)
O6: at (-0.409, -0.481, 0.670); moved by (-0.069, -0.009, 0.095); force (4076, 1299, -3213); work (299)
C7: at (0.203, -0.264, -0.689); moved by (0.115, 0.110, -0.004); force (-7093, -8952, 3711); work (908)
O8: at (0.832, 0.615, -1.005); moved by (0.031, 0.097, 0.084); force (3758, 4813, -2148); work (-201)
C9: at (-0.485, -1.581, -1.518); moved by (-0.078, -0.041, -0.017); force (11492, 4656, -4375); work (506)
C10: at (-0.533, -1.138, -3.038); moved by (0.144, 0.178, -0.054); force (-11504, -14016, 4707); work (2203)
N11: at (0.180, -0.430, -3.706); moved by (0.092, -0.037, -0.101); force (3815, 2224, -2021); work (-236)
O12: at (-1.495, -2.068, -3.535); moved by (0.013, -0.069, 0.017); force (4317, 5056, 992); work (138)
H13: at (3.478, 0.360, 2.168); moved by (-0.054, 0.109, -0.016); force (5855, -2185, 3122); work (302)
H14: at (2.649, 1.337, 1.052); moved by (-0.013, -0.082, 0.008); force (618, 3737, -3535); work (171)
H15: at (1.303, -0.699, 2.786); moved by (-0.060, 0.050, -0.013); force (642, 1765, -802); work (-30)
H16: at (0.223, 1.400, 1.038); moved by (-0.038, -0.067, 0.082); force (596, 2646, -2006); work (182)
H17: at (-2.427, 0.698, 1.328); moved by (0.081, 0.028, -0.021); force (-91, 721, 1291); work (7)
H18: at (-1.828, 2.257, 1.737); moved by (-0.059, -0.001, 0.058); force (727, 1932, -532); work (38)
H19: at (-2.507, 1.382, 2.958); moved by (0.101, 0.006, -0.018); force (-3596, 22, 5823); work (234)
H20: at (-1.252, -1.827, -1.039); moved by (0.057, 0.124, 0.021); force (-6823, -1722, 3092); work (269)
H21: at (0.299, -2.474, -1.457); moved by (-0.064, -0.161, -0.025); force (-1487, 2000, -130); work (112)
H22: at (0.544, 0.225, -3.134); moved by (-0.108, -0.010, -0.077); force (2404, 3373, 1351); work (199)
H23: at (-0.207, -0.224, -4.544); moved by (-0.099, -0.017, 0.027); force (-792, 981, -3488); work (16)

Sum of the work: 7197 meV. Energy above the relaxed shape: 7259 meV